Distorted molecules: computed positions (Å), relaxed positions (Å), forces (kJ/mol/Å, ±0.9) and work on the way back, half of force times distance (kJ/mol); atoms in the order of the SMILES, hydrogens last

## CC#CCSCCF

| atom | x (Å) | y (Å) | z (Å) | x0 (Å) | y0 (Å) | z0 (Å) | Fx (kJ/mol/Å) | Fy (kJ/mol/Å) | Fz (kJ/mol/Å) | work (kJ/mol) |
| --- | --- | --- | --- | --- | --- | --- | --- | --- | --- | --- |
| C1 | 2.315 | 0.705 | -2.027 | 2.316 | 0.700 | -2.057 | 6.8 | -3.0 | -151.5 | 2.3 |
| C2 | 1.745 | 0.536 | -0.725 | 1.726 | 0.561 | -0.729 | -47.9 | 12.1 | 83.6 | 0.4 |
| C3 | 1.232 | 0.431 | 0.364 | 1.252 | 0.452 | 0.375 | -5.2 | 3.3 | 74.8 | 0.4 |
| C4 | 0.618 | 0.319 | 1.709 | 0.622 | 0.307 | 1.678 | -58.3 | -67.3 | -168.2 | 2.9 |
| S5 | -0.335 | -1.274 | 1.870 | -0.303 | -1.252 | 1.865 | 42.2 | 57.3 | 11.7 | 1.3 |
| C6 | -1.320 | -1.216 | 0.369 | -1.321 | -1.222 | 0.379 | 24.7 | -16.9 | 13.0 | 0.1 |
| C7 | -2.408 | -0.190 | 0.447 | -2.399 | -0.169 | 0.447 | 14.3 | 88.6 | 46.8 | 1.0 |
| F8 | -3.158 | -0.226 | -0.702 | -3.155 | -0.215 | -0.718 | -33.7 | -8.6 | -51.8 | 0.3 |
| H9 | 3.301 | 0.263 | -2.104 | 3.308 | 0.255 | -2.086 | 14.9 | -15.5 | 6.8 | 0.2 |
| H10 | 2.416 | 1.744 | -2.344 | 2.402 | 1.749 | -2.331 | -6.8 | 7.4 | 35.0 | 0.3 |
| H11 | 1.686 | 0.241 | -2.804 | 1.698 | 0.204 | -2.804 | 19.1 | 0.4 | 34.5 | 0.1 |
| H12 | -0.041 | 1.156 | 1.875 | -0.028 | 1.155 | 1.884 | -18.5 | 19.8 | 12.0 | -0.1 |
| H13 | 1.353 | 0.295 | 2.472 | 1.371 | 0.269 | 2.468 | 65.8 | -8.0 | 67.0 | 0.6 |
| H14 | -1.741 | -2.205 | 0.296 | -1.767 | -2.213 | 0.311 | -25.4 | -35.9 | -2.8 | 0.5 |
| H15 | -0.677 | -1.079 | -0.495 | -0.684 | -1.067 | -0.491 | 5.2 | 19.0 | -4.5 | 0.1 |
| H16 | -1.979 | 0.838 | 0.508 | -1.975 | 0.832 | 0.521 | -32.3 | -68.6 | 17.2 | 0.3 |
| H17 | -3.084 | -0.386 | 1.295 | -3.066 | -0.344 | 1.290 | 35.0 | 16.3 | -23.6 | 0.7 |

Sum of the work: 11.3 kJ/mol. Energy above the relaxed shape: 11.3 kJ/mol

## O=C1N[C@H]([C@H]2CO2)[C@H]1[SiH3]

| atom | x (Å) | y (Å) | z (Å) | x0 (Å) | y0 (Å) | z0 (Å) | Fx (kJ/mol/Å) | Fy (kJ/mol/Å) | Fz (kJ/mol/Å) | work (kJ/mol) |
| --- | --- | --- | --- | --- | --- | --- | --- | --- | --- | --- |
| O1 | 1.267 | 2.341 | 0.919 | 1.267 | 2.341 | 0.919 | 6.4 | 1.2 | -3.8 | 0.0 |
| C2 | 0.582 | 1.400 | 0.621 | 0.582 | 1.400 | 0.621 | -8.8 | 5.7 | 14.5 | 0.0 |
| N3 | -0.239 | 0.578 | 1.345 | -0.239 | 0.578 | 1.345 | -6.5 | 109.0 | 19.4 | 0.0 |
| C4 | -0.618 | -0.270 | 0.225 | -0.618 | -0.270 | 0.225 | -20.6 | 213.7 | 91.7 | 0.0 |
| C5 | -0.100 | -1.565 | 0.501 | -0.153 | -1.693 | 0.333 | -342.9 | -474.8 | -794.1 | 106.2 |
| C6 | 1.001 | -2.063 | 1.146 | 1.001 | -2.063 | 1.146 | 292.2 | -11.1 | 206.8 | 0.0 |
| O7 | -0.337 | -2.301 | 1.611 | -0.337 | -2.301 | 1.611 | -31.2 | 1.4 | 232.4 | 0.0 |
| C8 | 0.251 | 0.652 | -0.684 | 0.251 | 0.652 | -0.684 | 9.3 | -15.9 | 6.4 | 0.0 |
| Si9 | -0.659 | 1.679 | -1.961 | -0.659 | 1.679 | -1.961 | -4.2 | -1.9 | -6.0 | 0.0 |
| H10 | -0.473 | 0.540 | 2.323 | -0.473 | 0.540 | 2.323 | -2.7 | 4.3 | 1.5 | 0.0 |
| H11 | -1.690 | -0.244 | 0.014 | -1.690 | -0.244 | 0.014 | 9.1 | -27.0 | -0.6 | 0.0 |
| H12 | -0.419 | -2.328 | -0.506 | -0.419 | -2.328 | -0.506 | 84.4 | 210.1 | 215.3 | 0.0 |
| H13 | 1.556 | -2.957 | 0.896 | 1.556 | -2.957 | 0.896 | -11.6 | 18.0 | -41.0 | 0.0 |
| H14 | 1.536 | -1.295 | 1.687 | 1.536 | -1.295 | 1.687 | 25.8 | -32.4 | 56.0 | 0.0 |
| H15 | 1.122 | 0.151 | -1.106 | 1.122 | 0.151 | -1.106 | -0.5 | -0.3 | -2.8 | 0.0 |
| H16 | 0.246 | 2.678 | -2.552 | 0.246 | 2.678 | -2.552 | 0.6 | -0.8 | 2.2 | 0.0 |
| H17 | -1.794 | 2.343 | -1.292 | -1.794 | 2.343 | -1.292 | 0.4 | -0.2 | 0.8 | 0.0 |
| H18 | -1.176 | 0.789 | -3.020 | -1.176 | 0.789 | -3.020 | 0.6 | 0.9 | 1.2 | 0.0 |

Sum of the work: 106.2 kJ/mol. Energy above the relaxed shape: 118.1 kJ/mol